Tautomers (calculated, gas phase, 298.15 K, ±2 kJ/mol)

{"tautomer_a": "NC=C(O)C=CCC(=O)O", "tautomer_b": "NCC(=O)C=CCC(=O)O", "delta_h_a_to_b_kj_per_mol": -17.5, "delta_g_a_to_b_kj_per_mol": -20.7}
{"tautomer_a": "N=CC(O)C=CC=C(O)O", "tautomer_b": "NCC(=O)C=CCC(=O)O", "delta_h_a_to_b_kj_per_mol": -120.8, "delta_g_a_to_b_kj_per_mol": -124.4}
{"tautomer_a": "NCC(O)=CC=CC(=O)O", "tautomer_b": "NCC(=O)C=CCC(=O)O", "delta_h_a_to_b_kj_per_mol": -7.1, "delta_g_a_to_b_kj_per_mol": -12.2}
{"tautomer_a": "NCC(=O)CC=CC(=O)O", "tautomer_b": "NCC(=O)C=CCC(=O)O", "delta_h_a_to_b_kj_per_mol": -0.1, "delta_g_a_to_b_kj_per_mol": -0.9}
{"tautomer_a": "N=C(O)c1ccc2c(c1)N=CC2", "tautomer_b": "NC(=O)c1ccc2cc[nH]c2c1", "delta_h_a_to_b_kj_per_mol": -90.1, "delta_g_a_to_b_kj_per_mol": -91.0}
{"tautomer_a": "N=C(O)C1C=CC2=CC=NC2=C1", "tautomer_b": "NC(=O)c1ccc2cc[nH]c2c1", "delta_h_a_to_b_kj_per_mol": -192.6, "delta_g_a_to_b_kj_per_mol": -191.9}
{"tautomer_a": "N=C(O)c1ccc2cc[nH]c2c1", "tautomer_b": "NC(=O)c1ccc2cc[nH]c2c1", "delta_h_a_to_b_kj_per_mol": -47.9, "delta_g_a_to_b_kj_per_mol": -49.0}
{"tautomer_a": "NC(=O)c1ccc2c(c1)N=CC2", "tautomer_b": "NC(=O)c1ccc2cc[nH]c2c1", "delta_h_a_to_b_kj_per_mol": -41.8, "delta_g_a_to_b_kj_per_mol": -41.5}
{"tautomer_a": "COC(O)=C1COC(C(N)=O)C1", "tautomer_b": "COC(=O)C1COC(C(N)=O)C1", "delta_h_a_to_b_kj_per_mol": -114.6, "delta_g_a_to_b_kj_per_mol": -110.2}
{"tautomer_a": "COC(=O)C1COC(C(=N)O)C1", "tautomer_b": "COC(=O)C1COC(C(N)=O)C1", "delta_h_a_to_b_kj_per_mol": -52.5, "delta_g_a_to_b_kj_per_mol": -53.9}
{"tautomer_a": "COC(=O)C1COC(=C(N)O)C1", "tautomer_b": "COC(=O)C1COC(C(N)=O)C1", "delta_h_a_to_b_kj_per_mol": -107.6, "delta_g_a_to_b_kj_per_mol": -104.5}
{"tautomer_a": "COC(O)=C1COC(C(=N)O)C1", "tautomer_b": "COC(=O)C1COC(C(N)=O)C1", "delta_h_a_to_b_kj_per_mol": -169.5, "delta_g_a_to_b_kj_per_mol": -166.6}
{"tautomer_a": "OC(O)=CCC(O)O", "tautomer_b": "O=C(O)CCC(O)O", "delta_h_a_to_b_kj_per_mol": -85.9, "delta_g_a_to_b_kj_per_mol": -88.2}